# Conformers of CSCOC(=O)NCS, computed (isolated molecules, atoms numbered as in the SMILES, hydrogens last, ±0.4 kJ/mol)

| conformer | shape | energy above the lowest (kJ/mol) |
| --- | --- | --- |
| 1 | C1-S2-C3-O4 -70°; S2-C3-O4-C5 -175°; C3-O4-C5-O6 1°; O4-C5-N7-C8 -168°; C5-N7-C8-S9 73° | 0.00 |
| 2 | C1-S2-C3-O4 -71°; S2-C3-O4-C5 170°; C3-O4-C5-O6 -1°; O4-C5-N7-C8 167°; C5-N7-C8-S9 -73° | 0.25 |
| 3 | C1-S2-C3-O4 70°; S2-C3-O4-C5 168°; C3-O4-C5-O6 -1°; O4-C5-N7-C8 14°; C5-N7-C8-S9 72° | 6.17 |
| 4 | C1-S2-C3-O4 -70°; S2-C3-O4-C5 -176°; C3-O4-C5-O6 -2°; O4-C5-N7-C8 15°; C5-N7-C8-S9 76° | 6.95 |
| 5 | C1-S2-C3-O4 78°; S2-C3-O4-C5 -100°; C3-O4-C5-O6 -2°; O4-C5-N7-C8 -5°; C5-N7-C8-S9 151° | 10.24 |